**Conformers (calculated, isolated molecules, atoms numbered as in the SMILES, hydrogens last, ±0.4 kJ/mol)**

N#Cc1ccnc2ccc(C(=O)N[C@H]3CC[C@@H](/C=N/O)CC3)cc12

conformer,shape,relative energy (kJ/mol)
1,C9-C10-C11-O12 22°; C10-C11-N13-C14 -178°; C11-N13-C14-C15 80°; C16-C17-C18-N19 -7°; C18-N19-O20-H37 -180°; N13 on C14 equatorial; C18 on C17 axial,0.00
2,C9-C10-C11-O12 156°; C10-C11-N13-C14 -175°; C11-N13-C14-C15 76°; C16-C17-C18-N19 -122°; C18-N19-O20-H37 -180°; N13 on C14 equatorial; C18 on C17 axial,6.92
3,C9-C10-C11-O12 -155°; C10-C11-N13-C14 177°; C11-N13-C14-C15 84°; C16-C17-C18-N19 -121°; C18-N19-O20-H37 -180°; N13 on C14 equatorial; C18 on C17 axial,7.55
4,C9-C10-C11-O12 -24°; C10-C11-N13-C14 179°; C11-N13-C14-C15 156°; C16-C17-C18-N19 -121°; C18-N19-O20-H37 179°,21.03
5,C9-C10-C11-O12 25°; C10-C11-N13-C14 -177°; C11-N13-C14-C15 82°; C16-C17-C18-N19 4°; C18-N19-O20-H37 180°,23.35

N#Cc1ccnc2ccc(C(=O)N[C@H]3CC[C@@H](/C=N\O)CC3)cc12

conformer,shape,relative energy (kJ/mol)
1,C9-C10-C11-O12 23°; C10-C11-N13-C14 -174°; C11-N13-C14-C15 83°; C16-C17-C18-N19 64°; C18-N19-O20-H37 -179°; N13 on C14 axial; C18 on C17 equatorial; hydrogen bond O20-H···N1 2.06 Å,0.00
2,C9-C10-C11-O12 25°; C10-C11-N13-C14 -178°; C11-N13-C14-C15 78°; C16-C17-C18-N19 -154°; C18-N19-O20-H37 178°; N13 on C14 axial; C18 on C17 equatorial,11.77
3,C9-C10-C11-O12 155°; C10-C11-N13-C14 -176°; C11-N13-C14-C15 159°; C16-C17-C18-N19 -80°; C18-N19-O20-H37 -178°; N13 on C14 axial; C18 on C17 equatorial,17.11
4,C9-C10-C11-O12 -156°; C10-C11-N13-C14 175°; C11-N13-C14-C15 78°; C16-C17-C18-N19 -84°; C18-N19-O20-H37 -179°; N13 on C14 axial; C18 on C17 equatorial,18.16

N#Cc1ccnc2ccc(C(=O)N[C@H]3CC[C@H](/C=N\O)CC3)cc12

conformer,shape,relative energy (kJ/mol)
1,C9-C10-C11-O12 23°; C10-C11-N13-C14 180°; C11-N13-C14-C15 158°; C16-C17-C18-N19 83°; C18-N19-O20-H37 179°; N13 on C14 equatorial; C18 on C17 equatorial,0.00
2,C9-C10-C11-O12 -156°; C10-C11-N13-C14 176°; C11-N13-C14-C15 161°; C16-C17-C18-N19 82°; C18-N19-O20-H37 178°; N13 on C14 equatorial; C18 on C17 equatorial,4.51
3,C9-C10-C11-O12 22°; C10-C11-N13-C14 179°; C11-N13-C14-C15 158°; C16-C17-C18-N19 -63°; C18-N19-O20-H37 -180°; N13 on C14 equatorial; C18 on C17 equatorial,8.81
4,C9-C10-C11-O12 161°; C10-C11-N13-C14 -175°; C11-N13-C14-C15 78°; C16-C17-C18-N19 -63°; C18-N19-O20-H37 179°; N13 on C14 equatorial; C18 on C17 equatorial,13.65
5,C9-C10-C11-O12 -154°; C10-C11-N13-C14 176°; C11-N13-C14-C15 84°; C16-C17-C18-N19 -63°; C18-N19-O20-H37 180°; N13 on C14 equatorial; C18 on C17 equatorial,14.37

N#Cc1ccncc1C(=O)OB(O)OCCO

conformer,shape,relative energy (kJ/mol)
1,C7-C8-C9-O10 -17°; C8-C9-O11-B12 -179°; C9-O11-B12-O13 -2°; O11-B12-O13-H21 1°; O11-B12-O14-C15 -1°; hydrogen bond O13-H···O10 1.90 Å,0.00
2,C7-C8-C9-O10 -173°; C8-C9-O11-B12 180°; C9-O11-B12-O13 96°; O11-B12-O13-H21 -160°; O11-B12-O14-C15 170°; hydrogen bond O17-H···O10 2.20 Å,12.75
3,C7-C8-C9-O10 -15°; C8-C9-O11-B12 108°; C9-O11-B12-O13 -13°; O11-B12-O13-H21 -178°; O11-B12-O14-C15 -7°; hydrogen bond O17-H···N1 2.20 Å,12.89
4,C7-C8-C9-O10 -27°; C8-C9-O11-B12 143°; C9-O11-B12-O13 151°; O11-B12-O13-H21 159°; O11-B12-O14-C15 171°; hydrogen bond O13-H···O17 1.86 Å,13.08
5,C7-C8-C9-O10 5°; C8-C9-O11-B12 -179°; C9-O11-B12-O13 174°; O11-B12-O13-H21 -3°; O11-B12-O14-C15 172°,17.05